Torsional energies of CC(C)CS (computed, gas phase, the rest relaxed at each angle, atoms numbered as in the SMILES, hydrogens last, from a machine-learned potential, ±0.4 kJ/mol):

C1-C2-C4-S5 angle (degrees),torsional energy (kJ/mol)
0,22.8
30,11.6
60,0.0
90,5.4
120,14.3
150,5.1
180,0.2
210,5.1
240,14.3
270,5.4
300,0.0
330,11.6